A distorted molecule, calculated positions (Å) and forces (eV/Å, ±0.009). Atoms in the order of the SMILES, hydrogens last

**FC(F)[C@H](c1ccccc1)c1ccco1**

Energy above the relaxed shape: 0.441 eV

atom	x (Å)	y (Å)	z (Å)	Fx (eV/Å)	Fy (eV/Å)	Fz (eV/Å)
F1	-0.049	1.344	2.999	-0.562	0.090	0.661
C2	0.543	0.451	2.179	1.620	2.794	-1.642
F3	0.927	-0.586	2.877	0.047	-1.481	0.851
C4	-0.382	0.111	1.046	-1.181	-1.236	-0.222
C5	0.275	-0.919	0.108	-0.528	0.736	0.791
C6	1.250	-0.516	-0.806	-0.625	-0.773	0.148
C7	1.813	-1.459	-1.638	1.339	0.394	-0.633
C8	1.505	-2.799	-1.532	-0.815	0.120	0.524
C9	0.539	-3.181	-0.630	-1.422	-0.311	1.397
C10	-0.110	-2.246	0.219	2.494	0.289	-2.459
C11	-0.911	1.312	0.325	0.067	-0.698	0.942
C12	-2.137	1.747	0.006	-2.402	-2.205	0.766
C13	-2.044	2.962	-0.655	0.201	1.140	-0.855
C14	-0.719	3.225	-0.713	0.549	0.078	0.282
O15	-0.037	2.217	-0.072	1.675	1.481	-0.938
H16	1.461	0.988	1.808	-0.663	-0.649	0.163
H17	-1.260	-0.380	1.538	0.551	0.324	-0.473
H18	1.512	0.508	-0.880	0.238	0.726	-0.091
H19	2.588	-1.163	-2.349	-0.318	0.030	0.195
H20	1.952	-3.545	-2.129	0.530	-0.460	-0.654
H21	0.216	-4.218	-0.523	0.328	0.203	-0.220
H22	-0.828	-2.520	0.904	-1.428	-0.714	1.304
H23	-3.048	1.180	0.196	0.280	0.295	-0.002
H24	-2.848	3.547	-1.073	0.140	-0.017	0.075
H25	-0.113	4.027	-1.105	-0.117	-0.157	0.090